Conformers of C[P@](CC[C@H](O)OCC(F)F)c1cnoc1, calculated (gas phase, atoms numbered as in the SMILES, hydrogens last, ±0.004 eV)

conformer: shape | energy above the lowest (eV)
1: C1-P2-C3-C4 -173°; P2-C3-C4-C5 179°; C3-C4-C5-O6 -176°; C4-C5-O6-H25 -51°; C4-C5-O7-C8 -170° | 0.000
2: C1-P2-C3-C4 -56°; P2-C3-C4-C5 174°; C3-C4-C5-O6 61°; C4-C5-O6-H25 -57°; C4-C5-O7-C8 -173° | 0.023
3: C1-P2-C3-C4 -172°; P2-C3-C4-C5 176°; C3-C4-C5-O6 57°; C4-C5-O6-H25 154°; C4-C5-O7-C8 -176° | 0.029
4: C1-P2-C3-C4 -176°; P2-C3-C4-C5 -64°; C3-C4-C5-O6 -61°; C4-C5-O6-H25 150°; C4-C5-O7-C8 -176° | 0.031
5: C1-P2-C3-C4 70°; P2-C3-C4-C5 52°; C3-C4-C5-O6 175°; C4-C5-O6-H25 -53°; C4-C5-O7-C8 -173° | 0.036